# Bonds broken and formed (calculated, isolated molecules, 298.15 K, bond dissociation enthalpies in kJ/mol, machine-learned potential, ±2 kJ/mol)

C=C(C)C(C=O)CN + C -> C=C(C)C(C=O)CC + N: ΔH -27.3 kJ/mol
  broken: C-N in C=C(C)C(C=O)CN 360.1, C-H in C 438.0
  formed: C-C in C=C(C)C(C=O)CC 376.8, N-H in N 448.6